Reaction enthalpies from bond strengths, computed (isolated molecules, 298.15 K, bond dissociation enthalpies in kJ/mol, machine-learned potential, ±3 kJ/mol):

COC(=O)c1ccncc1C(C)=O + ClCl -> COC(=O)c1ccncc1Cl + CC(=O)Cl; broken C-C in COC(=O)c1ccncc1C(C)=O 393, Cl-Cl in ClCl 242; formed C-Cl in COC(=O)c1ccncc1Cl 389, C-Cl in CC(=O)Cl 352; ΔH 635 - 741 = -106 kJ/mol